## Enthalpies of homolysis, computed (isolated molecules, 298.15 K, some bonds left out, machine-learned potential, ±2 kJ/mol)

### C=C(C)C1C=CC(Br)C=C1

bond: radicals formed, enthalpy of homolysis (kJ/mol)
C-H: [CH]=C(C)C1C=CC(Br)C=C1 + [H] (hydrogen atom), 469
C-H: C=C(C)C1C=[C]C(Br)C=C1 + [H] (hydrogen atom), 466
C-H: C=C(C)C1[C]=CC(Br)C=C1 + [H] (hydrogen atom), 463
C-C: C=[C]C1C=CC(Br)C=C1 + [CH3] (methyl radical), 424
C-H: [CH2]C(=C)C1C=CC(Br)C=C1 + [H] (hydrogen atom), 372
C-H: C=C(C)C1C=C[C](Br)C=C1 + [H] (hydrogen atom), 326
C-Br: C=C(C)C1C=C[CH]C=C1 + [Br] (bromine atom), 203

### NC(=O)Nc1ccc(Cl)cc1

C-H: NC(=O)Nc1c[c]c(Cl)cc1 + [H] (hydrogen atom), 478
C-H: NC(=O)Nc1[c]cc(Cl)cc1 + [H] (hydrogen atom), 471
N-H: [NH]C(=O)Nc1ccc(Cl)cc1 + [H] (hydrogen atom), 445
C-N: [NH]C(N)=O + Clc1cc[c]cc1, 443
C-Cl: NC(=O)Nc1cc[c]cc1 + [Cl] (chlorine atom), 408
C-N: [NH2] (amino radical) + O=[C]Nc1ccc(Cl)cc1, 404
N-H: NC(=O)[N]c1ccc(Cl)cc1 + [H] (hydrogen atom), 382
C-N: N[C]=O + [NH]c1ccc(Cl)cc1, 336